Conformers of C[Si](C)(C)N1CNC[C@H]2NCS[C@H]21, calculated (gas phase, atoms numbered as in the SMILES, hydrogens last, ±0.4 kJ/mol)

{"conformer": "1", "shape": "C1-Si2-N5-C6 -117°; Si2 on N5 equatorial; N10 on C9 axial; S12 on C13 equatorial", "relative_energy_kj_per_mol": 0.0}
{"conformer": "2", "shape": "C1-Si2-N5-C6 61°; Si2 on N5 equatorial; N10 on C9 equatorial; S12 on C13 axial", "relative_energy_kj_per_mol": 4.7}
{"conformer": "3", "shape": "C1-Si2-N5-C6 61°; Si2 on N5 equatorial; N10 on C9 equatorial; S12 on C13 axial", "relative_energy_kj_per_mol": 7.6}
{"conformer": "4", "shape": "C1-Si2-N5-C6 -79°", "relative_energy_kj_per_mol": 13.2}